Geometry and vibrations, calculated (gas phase, Å, at the energy minimum)

**C[C@@H](C[N+](=O)[O-])c1cnsc1, C6H8N2O2S**

Frequencies (harmonic, cm-1): 29, 35, 62, 128, 185, 208, 243, 284, 378, 438, 478, 517, 583, 635, 668, 698, 748, 804, 812, 871, 902, 913, 941, 954, 979, 1059, 1107, 1141, 1187, 1229, 1265, 1314, 1351, 1372, 1380, 1414, 1421, 1432, 1479, 1506, 1510, 1573, 1614, 3042, 3084, 3086, 3117, 3132, 3161, 3196, 3240
Zero-point energy: 376 kJ/mol
Entropy at 298.15 K (vibrations below 60 cm^-1 counted as 60): 429.2 J/(mol K)
Rotational constants (GHz): 1.424, 0.727, 0.583

19
C6H8N2O2S
C 0.8552 -1.0076 1.5598
C 0.6995 -0.1102 0.3348
C 0.7820 -0.9714 -0.9207
N 0.7173 -0.1254 -2.1519
O 1.4865 0.8230 -2.2129
O -0.0899 -0.4348 -3.0112
C -0.5831 0.6753 0.3528
C -1.8605 0.1691 0.7176
N -2.8793 1.0025 0.6365
S -2.3346 2.4573 0.1020
C -0.7106 1.9879 -0.0286
H 0.0719 -1.7645 1.6003
H 1.8165 -1.5201 1.5416
H 0.7984 -0.4160 2.4710
H 1.5306 0.5932 0.2996
H -0.0432 -1.6732 -0.9970
H 1.7338 -1.4970 -0.9746
H -2.0557 -0.8388 1.0578
H 0.0652 2.6508 -0.3769

**C[C@@](C[Si](C)(C)C)(c1nc[nH]n1)[Si](C)(C)C, C11H25N3Si2**

Frequencies (harmonic, cm-1): 35, 41, 58, 64, 81, 95, 142, 146, 146, 157, 164, 166, 172, 178, 188, 190, 194, 206, 221, 227, 231, 236, 251, 277, 293, 299, 330, 365, 484, 529, 565, 599, 632, 676, 678, 678, 682, 689, 699, 701, 703, 705, 736, 767, 769, 788, 802, 839, 862, 864, 865, 869, 870, 877, 886, 930, 985, 994, 1064, 1095, 1118, 1150, 1189, 1224, 1259, 1284, 1285, 1286, 1286, 1292, 1294, 1300, 1338, 1411, 1438, 1456, 1457, 1458, 1461, 1462, 1463, 1467, 1469, 1469, 1471, 1474, 1478, 1479, 1487, 1496, 1510, 1548, 2995, 3023, 3023, 3025, 3026, 3026, 3028, 3030, 3061, 3100, 3101, 3104, 3104, 3106, 3107, 3108, 3109, 3111, 3113, 3114, 3116, 3120, 3122, 3264, 3680
Zero-point energy: 909 kJ/mol
Entropy at 298.15 K (vibrations below 60 cm^-1 counted as 60): 649.5 J/(mol K)
Rotational constants (GHz): 0.525, 0.360, 0.277

41
C11H25N3Si2
C -1.2847 0.5001 -1.3034
C -0.6041 0.0868 0.0060
C 0.6069 -0.8420 -0.2500
Si 1.9775 -0.2831 -1.4227
C 1.4959 -0.5345 -3.2154
C 3.4556 -1.3731 -1.0630
C 2.4542 1.5045 -1.1480
C -0.1688 1.2989 0.7601
N 0.6402 1.2372 1.8664
C 0.7440 2.4966 2.2325
N 0.0376 3.2770 1.4031
N -0.5587 2.5264 0.4463
Si -1.8737 -0.8377 1.0998
C -2.7701 -2.0919 0.0384
C -3.0991 0.3975 1.7843
C -1.0060 -1.7120 2.5015
H -0.6447 1.1655 -1.8847
H -2.2169 1.0363 -1.1241
H -1.5025 -0.3811 -1.9067
H 1.0907 -1.0592 0.7066
H 0.2444 -1.8062 -0.6289
H 1.1774 -1.5635 -3.3925
H 0.6841 0.1234 -3.5244
H 2.3505 -0.3381 -3.8658
H 4.2918 -1.1326 -1.7216
H 3.7927 -1.2477 -0.0329
H 3.2122 -2.4272 -1.2074
H 3.2899 1.7723 -1.7976
H 1.6285 2.1845 -1.3612
H 2.7626 1.6682 -0.1142
H 1.3052 2.8774 3.0682
H -0.0785 4.2732 1.4077
H -3.4410 -2.6931 0.6549
H -2.0731 -2.7751 -0.4499
H -3.3697 -1.6121 -0.7355
H -3.8768 -0.1101 2.3575
H -3.5848 0.9655 0.9899
H -2.6050 1.1097 2.4472
H -0.3587 -1.0210 3.0419
H -0.3907 -2.5348 2.1357
H -1.7344 -2.1251 3.2015

**C[C@H](C[Si](C)(C)C)[C@@H](C)Oc1nnn[nH]1, C9H20N4OSi**

Frequencies (harmonic, cm-1): 28, 32, 55, 69, 88, 118, 149, 153, 163, 177, 182, 195, 204, 217, 221, 231, 255, 279, 288, 318, 357, 377, 421, 512, 547, 564, 626, 668, 676, 697, 707, 718, 719, 749, 761, 779, 809, 819, 864, 868, 882, 917, 948, 994, 1013, 1030, 1047, 1051, 1076, 1104, 1135, 1157, 1192, 1219, 1249, 1284, 1288, 1289, 1296, 1349, 1357, 1386, 1396, 1401, 1414, 1433, 1455, 1459, 1461, 1462, 1472, 1472, 1478, 1480, 1497, 1505, 1506, 1517, 1633, 3012, 3020, 3024, 3026, 3035, 3039, 3057, 3060, 3070, 3100, 3105, 3106, 3108, 3109, 3110, 3110, 3124, 3139, 3143, 3681
Zero-point energy: 772 kJ/mol
Entropy at 298.15 K (vibrations below 60 cm^-1 counted as 60): 577.3 J/(mol K)
Rotational constants (GHz): 0.672, 0.382, 0.303

35
C9H20N4OSi
C 0.2231 2.5171 -0.4537
C 0.4114 1.1036 0.0869
C -0.9300 0.4626 0.4827
Si -1.6831 -0.6085 -0.8644
C -0.5671 -2.0906 -1.1034
C -3.3795 -1.1699 -0.3175
C -1.8214 0.3263 -2.4776
C 1.4269 1.1086 1.2279
C 0.9956 1.8362 2.4776
O 1.6770 -0.2651 1.6616
C 2.4083 -0.9982 0.8454
N 3.0279 -0.6597 -0.2597
N 3.6396 -1.8060 -0.6892
N 3.4095 -2.7891 0.1025
N 2.6243 -2.2988 1.0898
H 1.1759 2.9627 -0.7416
H -0.4185 2.5021 -1.3331
H -0.2501 3.1620 0.2871
H 0.8813 0.5174 -0.7077
H -1.6361 1.2342 0.8040
H -0.7926 -0.2006 1.3435
H -0.4965 -2.6783 -0.1858
H -0.9495 -2.7478 -1.8861
H 0.4444 -1.7950 -1.3906
H -3.3293 -1.7192 0.6239
H -4.0464 -0.3189 -0.1710
H -3.8361 -1.8254 -1.0605
H -0.8421 0.6341 -2.8475
H -2.2778 -0.3037 -3.2430
H -2.4387 1.2199 -2.3721
H 2.3755 1.5012 0.8582
H 0.0653 1.4237 2.8634
H 1.7614 1.7487 3.2450
H 0.8456 2.8915 2.2615
H 2.3017 -2.8771 1.8435

**C[C@@H](C[Si](C)(C)C)C1CCCCC1, C12H26Si**

Frequencies (harmonic, cm-1): 38, 52, 68, 103, 130, 144, 154, 163, 168, 197, 206, 212, 229, 238, 248, 263, 286, 326, 372, 398, 441, 468, 496, 566, 612, 675, 682, 695, 701, 713, 775, 781, 799, 815, 852, 860, 867, 870, 882, 904, 914, 937, 969, 1016, 1024, 1054, 1070, 1087, 1096, 1115, 1142, 1167, 1190, 1233, 1252, 1271, 1286, 1287, 1294, 1296, 1302, 1329, 1333, 1359, 1369, 1374, 1386, 1388, 1399, 1407, 1415, 1454, 1459, 1459, 1461, 1471, 1472, 1477, 1486, 1490, 1492, 1496, 1506, 1508, 1511, 2991, 2998, 3001, 3012, 3014, 3017, 3019, 3022, 3023, 3024, 3025, 3034, 3042, 3062, 3070, 3071, 3075, 3079, 3101, 3104, 3104, 3106, 3107, 3109, 3114, 3117
Zero-point energy: 935 kJ/mol
Entropy at 298.15 K (vibrations below 60 cm^-1 counted as 60): 543.7 J/(mol K)
Rotational constants (GHz): 1.052, 0.402, 0.363

39
C12H26Si
C -0.7832 0.0704 2.7223
C -0.7380 0.3991 1.2310
C 0.1930 1.5973 0.9894
Si 0.3225 2.2908 -0.7551
C 1.5281 1.3340 -1.8233
C -1.3688 2.3099 -1.5558
C 0.9558 4.0466 -0.6230
C -0.3879 -0.8149 0.3550
C -1.4376 -1.9232 0.4451
C -1.1327 -3.0574 -0.5283
C 0.2581 -3.6300 -0.2781
C 1.3184 -2.5366 -0.3442
C 1.0013 -1.3959 0.6195
H -1.0985 0.9472 3.2881
H -1.4787 -0.7374 2.9475
H 0.2032 -0.2171 3.0883
H -1.7479 0.7045 0.9326
H 1.2004 1.3668 1.3540
H -0.1522 2.4265 1.6181
H 1.2057 0.3107 -2.0147
H 1.6501 1.8301 -2.7881
H 2.5113 1.2895 -1.3507
H -1.3299 2.8003 -2.5300
H -1.7621 1.3034 -1.7060
H -2.0840 2.8567 -0.9385
H 1.0505 4.5039 -1.6092
H 1.9387 4.0748 -0.1495
H 0.2834 4.6679 -0.0295
H -0.3973 -0.4683 -0.6861
H -1.4571 -2.3284 1.4607
H -2.4296 -1.5080 0.2489
H -1.1855 -2.6771 -1.5533
H -1.8862 -3.8421 -0.4429
H 0.4797 -4.4182 -0.9993
H 0.2810 -4.0911 0.7142
H 2.3037 -2.9502 -0.1236
H 1.3634 -2.1413 -1.3641
H 1.0459 -1.7742 1.6454
H 1.7630 -0.6190 0.5333

**C[C@@H](C[Si](C)(C)C)c1ccccc1Sc1cnncn1, C15H21N3SSi**

Frequencies (harmonic, cm-1): 21, 25, 41, 59, 63, 72, 104, 128, 139, 148, 155, 163, 169, 176, 201, 212, 218, 225, 250, 271, 294, 303, 332, 367, 377, 411, 449, 475, 488, 522, 550, 578, 612, 661, 664, 673, 693, 698, 706, 714, 760, 773, 774, 781, 787, 792, 820, 858, 870, 879, 891, 920, 931, 973, 985, 993, 1006, 1018, 1057, 1058, 1062, 1078, 1118, 1134, 1149, 1178, 1184, 1186, 1215, 1246, 1274, 1288, 1288, 1296, 1298, 1306, 1330, 1346, 1383, 1405, 1453, 1455, 1456, 1459, 1463, 1468, 1470, 1473, 1475, 1495, 1500, 1509, 1528, 1569, 1610, 1637, 3005, 3024, 3026, 3027, 3029, 3044, 3061, 3105, 3105, 3107, 3108, 3110, 3112, 3112, 3125, 3184, 3191, 3200, 3205, 3211, 3214
Zero-point energy: 870 kJ/mol
Entropy at 298.15 K (vibrations below 60 cm^-1 counted as 60): 645.7 J/(mol K)
Rotational constants (GHz): 0.324, 0.284, 0.204

41
C15H21N3SSi
C -1.9153 1.9328 1.7792
C -0.8811 1.1099 1.0030
C 0.5229 1.2918 1.5948
Si 1.9905 0.6516 0.6007
C 1.9400 1.4297 -1.0992
C 2.0127 -1.2124 0.4587
C 3.5400 1.1996 1.4918
C -1.3578 -0.3273 0.9460
C -1.0753 -1.2134 1.9890
C -1.5621 -2.5138 1.9992
C -2.3616 -2.9702 0.9574
C -2.6680 -2.1097 -0.0865
C -2.1700 -0.8046 -0.0968
S -2.6593 0.2543 -1.4382
C -1.3616 0.0005 -2.5891
C -0.4065 -1.0275 -2.5027
N 0.5620 -1.1471 -3.3947
N 0.6235 -0.2724 -4.4043
C -0.3180 0.6604 -4.4608
N -1.3239 0.8539 -3.6001
H -1.6368 2.9863 1.7823
H -2.9067 1.8393 1.3353
H -1.9711 1.5891 2.8133
H -0.8653 1.4931 -0.0189
H 0.5669 0.9073 2.6187
H 0.6928 2.3704 1.6953
H 0.9820 1.2675 -1.5957
H 2.0991 2.5077 -1.0366
H 2.7146 1.0127 -1.7450
H 2.8879 -1.5303 -0.1109
H 2.0633 -1.6821 1.4426
H 1.1295 -1.6025 -0.0457
H 4.4345 0.8906 0.9487
H 3.5732 2.2852 1.5974
H 3.5937 0.7653 2.4917
H -0.4567 -0.8806 2.8105
H -1.3174 -3.1701 2.8225
H -2.7463 -3.9797 0.9592
H -3.2938 -2.4376 -0.9049
H -0.4221 -1.7607 -1.7105
H -0.2526 1.3424 -5.2967